Bond strengths (computed, gas phase, 298.15 K, some bonds left out, ±2 kJ/mol):

**O=[N+]([O-])CC=CCl**

bond: radicals formed, bond dissociation enthalpy (kJ/mol)
C-C: [CH2][N+](=O)[O-] + [CH]=CCl, 421
C-Cl: [CH]=CC[N+](=O)[O-] + [Cl], 397
C-H: O=[N+]([O-])[CH]C=CCl + [H], 346
C-H: O=[N+]([O-])C[C]=CCl + [H], 467
C-H: O=[N+]([O-])CC=[C]Cl + [H], 458
C-N: O=[N+][O-] + [CH2]C=CCl, 182

**O=C(O)CNC(=O)CC(F)(F)F**

C-O: O=[C]CNC(=O)CC(F)(F)F + [OH], 463
C-C: O=[C]O + [CH2]NC(=O)CC(F)(F)F, 361
C-N: [CH2]C(=O)O + [NH]C(=O)CC(F)(F)F, 391
C-N: [NH]CC(=O)O + O=[C]CC(F)(F)F, 411
C-C: O=[C]NCC(=O)O + [CH2]C(F)(F)F, 372
C-C: [CH2]C(=O)NCC(=O)O + F[C](F)F, 396
C-F: O=C(O)CNC(=O)C[C](F)F + [F], 530
O-H: [O]C(=O)CNC(=O)CC(F)(F)F + [H], 468
C-H: O=C(O)[CH]NC(=O)CC(F)(F)F + [H], 356
N-H: O=C(O)C[N]C(=O)CC(F)(F)F + [H], 464
C-H: O=C(O)CNC(=O)[CH]C(F)(F)F + [H], 423

**CCC(O)=CN(C)C**

C-C: [CH3] + [CH2]C(O)=CN(C)C, 325
C-C: [CH2]C + CN(C)C=[C]O, 442
C-O: CC[C]=CN(C)C + [OH], 462
C-N: [CH]=C(O)CC + C[N]C, 402
C-N: CCC(O)=C[N]C + [CH3], 247
C-H: [CH2]CC(O)=CN(C)C + [H], 427
C-H: C[CH]C(O)=CN(C)C + [H], 362
O-H: CCC([O])=CN(C)C + [H], 304
C-H: CCC(O)=[C]N(C)C + [H], 446
C-H: [CH2]N(C)C=C(O)CC + [H], 387

**CC(=O)c1oc(C(C)C)cc1N(C)C**

C-C: [CH3] + CC(C)c1cc(N(C)C)c([C]=O)o1, 355
C-C: C[C]=O + CC(C)c1cc(N(C)C)[c]o1, 433
C-C: CC(=O)c1o[c]cc1N(C)C + C[CH]C, 461
C-C: C[CH]c1cc(N(C)C)c(C(C)=O)o1 + [CH3], 303
C-N: CC(=O)c1[c]cc(C(C)C)o1 + C[N]C, 426
C-N: C[N]c1cc(C(C)C)oc1C(C)=O + [CH3], 284
C-H: [CH2]C(=O)c1oc(C(C)C)cc1N(C)C + [H], 404
C-H: C[C](C)c1cc(N(C)C)c(C(C)=O)o1 + [H], 339
C-H: [CH2]C(C)c1cc(N(C)C)c(C(C)=O)o1 + [H], 429
C-H: CC(=O)c1oc(C(C)C)[c]c1N(C)C + [H], 498
C-H: [CH2]N(C)c1cc(C(C)C)oc1C(C)=O + [H], 386

**C#CC1CCC(CC)CC1C1CC1**

C-C: [C]#C + CCC1CC[CH]C(C2CC2)C1, 523
C-C: C#CC1CC[CH]CC1C1CC1 + [CH2]C, 367
C-C: C#CC1CCC([CH2])CC1C1CC1 + [CH3], 375
C-C: C#CC1[CH]CC(CC)CC1 + [CH]1CC1, 415
C-H: [C]#CC1CCC(CC)CC1C1CC1 + [H], 556
C-H: C#C[C]1CCC(CC)CC1C1CC1 + [H], 367
C-H: C#CC1[CH]CC(CC)CC1C1CC1 + [H], 419
C-H: C#CC1C[CH]C(CC)CC1C1CC1 + [H], 416
C-H: C#CC1CC[C](CC)CC1C1CC1 + [H], 411
C-H: C#CC1CCC([CH]C)CC1C1CC1 + [H], 415
C-H: C#CC1CCC(C[CH2])CC1C1CC1 + [H], 424
C-H: C#CC1CCC(CC)[CH]C1C1CC1 + [H], 417
C-H: C#CC1CCC(CC)C[C]1C1CC1 + [H], 406
C-H: C#CC1CCC(CC)CC1[C]1CC1 + [H], 447
C-H: C#CC1CCC(CC)CC1C1[CH]C1 + [H], 457

**NC(=O)CNC(=O)OCS**

C-N: [NH2] + O=[C]CNC(=O)OCS, 422
C-C: N[C]=O + [CH2]NC(=O)OCS, 343
C-N: [CH2]C(N)=O + [NH]C(=O)OCS, 395
C-N: [NH]CC(N)=O + O=[C]OCS, 425
C-O: NC(=O)CN[C]=O + [O]CS, 416
C-O: NC(=O)CNC([O])=O + [CH2]S, 351
C-S: [CH2]OC(=O)NCC(N)=O + [SH], 313
N-H: [NH]C(=O)CNC(=O)OCS + [H], 474
C-H: NC(=O)[CH]NC(=O)OCS + [H], 355
N-H: NC(=O)C[N]C(=O)OCS + [H], 458
C-H: NC(=O)CNC(=O)O[CH]S + [H], 406
S-H: NC(=O)CNC(=O)OC[S] + [H], 368

**O=[N+]([O-])C1CCC(Br)C([N+](=O)[O-])C1**

C-Br: O=[N+]([O-])C1[CH]CCC([N+](=O)[O-])C1 + [Br], 296
C-H: O=[N+]([O-])[C]1CCC(Br)C([N+](=O)[O-])C1 + [H], 398
C-H: O=[N+]([O-])C1[CH]CC(Br)C([N+](=O)[O-])C1 + [H], 418
C-H: O=[N+]([O-])C1C[CH]C(Br)C([N+](=O)[O-])C1 + [H], 408
C-H: O=[N+]([O-])C1CC[C](Br)C([N+](=O)[O-])C1 + [H], 409
C-H: O=[N+]([O-])C1[CH]C([N+](=O)[O-])C(Br)CC1 + [H], 423
C-N: O=[N+][O-] + O=[N+]([O-])C1C[CH]CCC1Br, 256
C-N: O=[N+]([O-])C1C[CH]C(Br)CC1 + O=[N+][O-], 237

**O=CCOC(=O)OCCc1ccccc1**

C-C: [CH]=O + [CH2]OC(=O)OCCc1ccccc1, 343
C-O: [CH2]C=O + [O]C(=O)OCCc1ccccc1, 339
C-O: [O]CC=O + O=[C]OCCc1ccccc1, 431
C-O: O=[C]OCC=O + [O]CCc1ccccc1, 440
C-O: [O]C(=O)OCC=O + [CH2]Cc1ccccc1, 390
C-C: [CH2]OC(=O)OCC=O + [CH2]c1ccccc1, 334
C-C: [CH2]COC(=O)OCC=O + [c]1ccccc1, 440
C-H: O=[C]COC(=O)OCCc1ccccc1 + [H], 378
C-H: O=C[CH]OC(=O)OCCc1ccccc1 + [H], 377
C-H: O=CCOC(=O)O[CH]Cc1ccccc1 + [H], 419
C-H: O=CCOC(=O)OC[CH]c1ccccc1 + [H], 380
C-H: O=CCOC(=O)OCCc1[c]cccc1 + [H], 471
C-H: O=CCOC(=O)OCCc1c[c]ccc1 + [H], 472
C-H: O=CCOC(=O)OCCc1cc[c]cc1 + [H], 474